Conformers (calculated, gas phase, atoms numbered as in the SMILES, hydrogens last, from a machine-learned potential, ±0.4 kJ/mol)

CN(C)[C@@H]1C(=O)NC(=O)[C@H]1C=O:

{"conformer": "1", "shape": "C1-N2-C4-C5 -80°; C8-C10-C11-O12 122°", "energy_above_the_lowest_kj_per_mol": 0.00}
{"conformer": "2", "shape": "C1-N2-C4-C5 -173°; C8-C10-C11-O12 130°", "energy_above_the_lowest_kj_per_mol": 4.92}
{"conformer": "3", "shape": "C1-N2-C4-C5 179°; C8-C10-C11-O12 129°", "energy_above_the_lowest_kj_per_mol": 5.36}

NS(=O)(=O)[C@@]1(CO)C[C@@H]2CCO[C@@H]2N1:

{"conformer": "1", "shape": "H15-N1-S2-O3 -131°; N1-S2-C5-C6 -55°; S2-C5-C6-O7 -172°; C5-C6-O7-H19 46°; hydrogen bond O7-H···N14 2.23 Å", "energy_above_the_lowest_kj_per_mol": 0.00}
{"conformer": "2", "shape": "H15-N1-S2-O3 -96°; N1-S2-C5-C6 74°; S2-C5-C6-O7 -64°; C5-C6-O7-H19 -71°", "energy_above_the_lowest_kj_per_mol": 2.66}
{"conformer": "3", "shape": "H15-N1-S2-O3 -169°; N1-S2-C5-C6 170°; S2-C5-C6-O7 -74°; C5-C6-O7-H19 61°; hydrogen bond O7-H···O3 2.03 Å", "energy_above_the_lowest_kj_per_mol": 3.49}
{"conformer": "4", "shape": "H15-N1-S2-O3 0°; N1-S2-C5-C6 -58°; S2-C5-C6-O7 178°; C5-C6-O7-H19 42°; hydrogen bond O7-H···O12 1.99 Å", "energy_above_the_lowest_kj_per_mol": 9.49}
{"conformer": "5", "shape": "H15-N1-S2-O3 -5°; N1-S2-C5-C6 -55°; S2-C5-C6-O7 -174°; C5-C6-O7-H19 46°; hydrogen bond O7-H···N14 2.24 Å", "energy_above_the_lowest_kj_per_mol": 12.68}

NS(=O)(=O)[C@@]1(CO)C[C@H]2CCO[C@@H]2N1:

{"conformer": "1", "shape": "H15-N1-S2-O3 170°; N1-S2-C5-C6 71°; S2-C5-C6-O7 -70°; C5-C6-O7-H19 -58°", "energy_above_the_lowest_kj_per_mol": 0.00}
{"conformer": "2", "shape": "H15-N1-S2-O3 127°; N1-S2-C5-C6 -59°; S2-C5-C6-O7 -175°; C5-C6-O7-H19 54°; hydrogen bond O7-H···N14 2.29 Å", "energy_above_the_lowest_kj_per_mol": 4.12}
{"conformer": "3", "shape": "H15-N1-S2-O3 138°; N1-S2-C5-C6 67°; S2-C5-C6-O7 69°; C5-C6-O7-H19 -54°; hydrogen bond O7-H···O4 2.00 Å", "energy_above_the_lowest_kj_per_mol": 5.43}
{"conformer": "4", "shape": "H15-N1-S2-O3 -2°; N1-S2-C5-C6 -177°; S2-C5-C6-O7 -175°; C5-C6-O7-H19 55°", "energy_above_the_lowest_kj_per_mol": 5.67}
{"conformer": "5", "shape": "H15-N1-S2-O3 -9°; N1-S2-C5-C6 -173°; S2-C5-C6-O7 71°; C5-C6-O7-H19 -59°; hydrogen bond O7-H···O4 2.07 Å", "energy_above_the_lowest_kj_per_mol": 8.32}